Calculated positions (pm), relaxed molecules. Atoms in the order of the SMILES, hydrogens last

Positions:
C1 -39.1 124.0 399.8
O2 -12.3 53.7 280.6
C3 9.2 -82.7 305.2
C4 37.8 -154.8 178.1
C5 40.5 -97.7 57.1
C6 69.0 -176.9 -62.4
N7 73.9 -137.2 -183.7
C8 48.1 2.5 -211.5
C9 -99.5 48.6 -217.2
C10 -61.7 136.9 -338.2
C11 62.4 47.1 -358.1
H12 -53.9 228.2 373.3
H13 44.6 116.3 469.9
H14 -129.3 86.0 448.6
H15 -79.0 -127.2 353.6
H16 93.3 -96.3 374.6
H17 57.0 -261.2 187.7
H18 20.5 8.1 48.2
H19 87.5 -282.9 -45.1
H20 106.1 68.1 -146.0
H21 -162.4 -35.0 -247.5
H22 -141.7 95.6 -128.6
H23 -34.1 237.5 -306.9
H24 -133.0 143.4 -419.9
H25 156.0 93.4 -388.6
H26 40.2 -37.2 -423.4

Bonds of each atom but hydrogen, with their lengths:
C1: O2 141.0, H12 108.5, H13 109.4, H14 109.4
O2: C1 141.0, C3 140.3
C3: O2 140.3, C4 148.9, H15 110.0, H16 109.9
C4: C3 148.9, C5 133.8, H17 108.5
C5: C4 133.8, C6 146.2, H18 108.0
C6: C5 146.2, N7 127.7, H19 109.0
N7: C6 127.7, C8 144.8
C8: N7 144.8, C9 154.7, C11 153.9, H20 109.4
C9: C8 154.7, C10 154.5, H21 108.9, H22 108.8
C10: C9 154.5, C11 154.5, H23 108.9, H24 108.6
C11: C8 153.9, C10 154.5, H25 108.8, H26 108.9

Double bonds: C4=C5, C6=N7

SMILES: COC/C=C/C=N\C1CCC1


Positions:
F1 262.5 -23.8 -59.1
C2 144.2 -19.9 -127.0
F3 133.2 -141.5 -187.9
C4 31.2 4.2 -35.4
C5 -61.9 105.0 -34.6
C6 -149.4 81.9 74.9
C7 -105.1 -32.6 135.8
Cl8 -165.1 -115.1 272.4
N9 4.0 -79.9 69.5
H10 151.0 56.8 -203.8
H11 -66.5 186.4 -104.7
H12 -233.7 141.0 105.6
H13 55.3 -162.6 94.0

Bonds of each atom but hydrogen, with their lengths:
F1: C2 136.5
C2: F1 136.5, F3 136.4, C4 147.4, H10 108.8
F3: C2 136.4
C4: C2 147.4, C5 137.2, N9 137.2
C5: C4 137.2, C6 142.1, H11 107.5
C6: C5 142.1, C7 137.0, H12 107.4
C7: C6 137.0, Cl8 170.5, N9 136.1
Cl8: C7 170.5
N9: C4 137.2, C7 136.1, H13 100.4

Aromatic bonds: C4:C5, C4:N9, C5:C6, C6:C7, C7:N9

SMILES: FC(F)c1ccc(Cl)[nH]1